Calculated isomers (isolated molecules, 298.15 K, machine-learned potential, ±3 kJ/mol):

C14H18OSi

isomer: enthalpy above the lowest of these (kJ/mol)
C=C/C=C(\C(=O)c1ccccc1)[Si](C)(C)C: 0
C=C/C=C(/C(=O)[Si](C)(C)C)c1ccccc1: 31

C7H6F2O3

O=C(O)Cc1ccc(C(F)F)o1: 0
CC(=O)Oc1ccc(C(F)F)o1: 48
COC(=O)c1ccc(C(F)F)o1: 49
C=C/C=C(/C(=O)C(=O)O)C(F)F: 70
C#CCC(=O)OC(=O)CC(F)F: 125